Computed electron affinities of radicals (isolated molecules, 298.15 K, ±0.6 kcal/mol)

radical: anion | electron affinity (kcal/mol)
- CO[CH]C(=O)Nc1cccc([N+](=O)[O-])c1: CO[CH-]C(=O)Nc1cccc([N+](=O)[O-])c1 | 41.5
- COCC(=O)[N]c1cccc([N+](=O)[O-])c1: COCC(=O)[N-]c1cccc([N+](=O)[O-])c1 | 78.5